Calculated bonds broken and formed (gas phase, 298.15 K, bond dissociation enthalpies in kJ/mol, machine-learned potential, ±2 kJ/mol)

C=CC1CCC(C)CC1 + OO → C=C(O)C1CCC(C)CC1 + O; broken C-H in C=CC1CCC(C)CC1 451.0, O-O in OO 209.5; formed C-O in C=C(O)C1CCC(C)CC1 449.6, H-O in O 496.4; ΔH 660.5 - 946.0 = -285.5 kJ/mol

[SiH3]C1CC1 + Br → [SiH3]C1CC1Br + [H][H]; broken C-H in [SiH3]C1CC1 451.2, Br-H in Br 364.7; formed C-Br in [SiH3]C1CC1Br 319.1, H-H in [H][H] 435.4; ΔH 815.9 - 754.5 = 61.4 kJ/mol

NCCC(=O)C[N+](=O)[O-] + ClCl → NCCC(=O)C(Cl)[N+](=O)[O-] + Cl; broken C-H in NCCC(=O)C[N+](=O)[O-] 403.4, Cl-Cl in ClCl 242.0; formed C-Cl in NCCC(=O)C(Cl)[N+](=O)[O-] 308.3, H-Cl in Cl 431.1; ΔH 645.4 - 739.4 = -94.0 kJ/mol

C=CCPCC(=C)C + F → C=CF + C=C(C)CPC; broken C-C in C=CCPCC(=C)C 406.4, F-H in F 570.3; formed C-F in C=CF 519.4, C-H in C=C(C)CPC 408.3; ΔH 976.7 - 927.7 = 49.0 kJ/mol

CC(=O)CC(O)c1ccccc1 + Br → OC(Br)c1ccccc1 + CC(C)=O; broken C-C in CC(=O)CC(O)c1ccccc1 300.4, Br-H in Br 364.7; formed C-Br in OC(Br)c1ccccc1 239.0, C-H in CC(C)=O 403.2; ΔH 665.1 - 642.2 = 22.9 kJ/mol